**Proton affinities (computed, isolated molecules, 298.15 K, machine-learned potential, ±0.03 eV)**

**C#CC1CCCC(CN)N1**

ion formed	atom	proton affinity (eV)
C#CC1CCCC(CN)[NH2+]1	N	10.128
C#CC1CCCC(C[NH3+])N1	N	9.927

**CC(=O)Oc1cccc(C(=O)CS(C)(=O)=O)c1**

ion formed	atom	proton affinity (eV)
CC(=[OH+])Oc1cccc(C(=O)CS(C)(=O)=O)c1	O	8.993
CC(=O)Oc1cccc(C(=[OH+])CS(C)(=O)=O)c1	O	8.925
CC(=O)Oc1cccc(C(=O)CS(C)(=O)=[OH+])c1	O	8.919

**N=CCCCO**

ion formed	atom	proton affinity (eV)
[NH2+]=CCCCO	N	9.901

**CS(=O)(=O)c1c[nH]c2cc(C(F)(F)F)ccc12**

ion formed	atom	proton affinity (eV)
CS(=O)(=[OH+])c1c[nH]c2cc(C(F)(F)F)ccc12	O	8.652

**CC(=O)C(N)C(=O)NCc1ccccc1**

ion formed	atom	proton affinity (eV)
CC(=O)C([NH3+])C(=O)NCc1ccccc1	N	9.638
CC(=O)C(N)C(=[OH+])NCc1ccccc1	O	9.526

**COC(=O)c1cc(NC(C)=O)nc(NC(C)=O)n1**

ion formed	atom	proton affinity (eV)
COC(=O)c1cc(NC(C)=O)nc(NC(C)=O)[nH+]1	N	10.208
COC(=O)c1cc(NC(C)=O)[nH+]c(NC(C)=O)n1	N	9.964
COC(=O)c1cc(NC(C)=O)nc(NC(C)=[OH+])n1	O	9.866
COC(=O)c1cc(NC(C)=[OH+])nc(NC(C)=O)n1	O	9.661
COC(=[OH+])c1cc(NC(C)=O)nc(NC(C)=O)n1	O	9.269

**CN(C)c1cccc(S(=O)(=O)NCC2CC2)c1**

ion formed	atom	proton affinity (eV)
C[NH+](C)c1cccc(S(=O)(=O)NCC2CC2)c1	N	9.567
CN(C)c1cccc(S(=O)(=[OH+])NCC2CC2)c1	O	8.948

**C#CCOC(=N)CC(=O)OC**

ion formed	atom	proton affinity (eV)
C#CCOC(=[NH2+])CC(=O)OC	N	9.920